Computed bonds broken and formed (isolated molecules, 298.15 K, bond dissociation enthalpies in kcal/mol, from a machine-learned potential, ±0.6 kcal/mol):

COC(=O)c1ccc(C=O)cn1 + ClCl (chlorine) → COC(=O)Cl + O=Cc1ccc(Cl)nc1
Broken: C-C in COC(=O)c1ccc(C=O)cn1 99.8, Cl-Cl in ClCl (chlorine) 57.8
Formed: C-Cl in COC(=O)Cl 86.0, C-Cl in O=Cc1ccc(Cl)nc1 92.9
ΔH = 157.6 - 178.9 = -21.3 kcal/mol